## Electron affinities of radicals, computed (gas phase, 298.15 K, ±0.5 kcal/mol)

| radical | anion | electron affinity (kcal/mol) |
| --- | --- | --- |
| [C]#CC(=C)C=C | [C-]#CC(=C)C=C | 73.5 |
| [C]#CC(=C)C=CC(=C)C | [C-]#CC(=C)C=CC(=C)C | 74.2 |
| [C]#CC(=C)C=CCc1ccccc1 | [C-]#CC(=C)C=CCc1ccccc1 | 74.4 |
| [C]#CC=CC(=C)CC(=O)O | [C-]#CC=CC(=C)CC(=O)O | 77.8 |
| C#CC=CC(=C)[CH]C(=O)O | C#CC=CC(=C)[CH-]C(=O)O | 50.3 |
| C#CC=CC(=C)CC([O])=O | C#CC=CC(=C)CC(=O)[O-] | 84.7 |
| [C]#CCC(=C)C=CC(=O)O | [C-]#CCC(=C)C=CC(=O)O | 74.9 |
| C#CCC(=C)C=CC([O])=O | C#CCC(=C)C=CC(=O)[O-] | 82.7 |